Distorted molecules, computed positions (Å) and forces (eV/Å, ±0.009). Atoms in the order of the SMILES, hydrogens last

**C=CCc1ccc(CCl)cc1**

Energy above the relaxed shape: 1.393 eV

22
positions, forces
C -0.093 2.957 0.626 0.038 -0.024 -0.034
C 0.928 2.914 -0.228 -0.063 -0.023 0.050
C 1.460 1.676 -0.899 0.162 -0.170 0.314
C 0.732 0.416 -0.530 -2.375 1.611 -3.871
C 0.958 -0.403 0.456 9.364 3.578 6.062
C 0.436 -1.487 0.937 -3.299 -3.774 0.196
C -0.676 -1.901 0.207 -0.603 -0.767 0.144
C -1.431 -3.124 0.607 -0.106 -0.058 -0.083
Cl -2.752 -2.730 1.764 0.012 0.010 0.002
C -1.080 -1.148 -0.893 -0.061 -0.021 -0.059
C -0.382 -0.003 -1.256 -0.470 0.391 -0.810
H -0.409 3.893 1.062 -0.004 0.009 0.005
H -0.635 2.064 0.909 -0.001 0.008 0.001
H 1.442 3.834 -0.482 0.009 -0.003 -0.010
H 1.418 1.821 -1.982 -0.042 -0.069 0.017
H 2.520 1.573 -0.651 0.008 -0.021 0.033
H 1.993 -0.029 1.146 -2.701 -0.964 -1.818
H 0.757 -2.063 1.794 0.233 0.330 -0.071
H -0.795 -3.843 1.115 0.000 0.014 -0.007
H -1.911 -3.600 -0.242 -0.009 -0.022 0.003
H -1.944 -1.458 -1.465 0.017 0.004 0.013
H -0.708 0.576 -2.111 -0.106 -0.042 -0.079

**[SiH3][C@H]1C=CCC1**

Energy above the relaxed shape: 0.297 eV

16
positions, forces
Si 1.750 -0.639 0.835 -0.219 1.169 0.495
C 0.509 0.704 0.241 1.003 0.520 3.444
C 0.368 0.649 -1.181 -1.206 -0.448 -3.243
C -0.786 0.034 -1.564 0.968 0.690 0.961
C -1.573 -0.394 -0.361 -0.432 0.895 0.498
C -0.907 0.379 0.820 -0.579 1.808 -2.024
H 1.993 -0.536 2.313 -0.167 -0.087 -0.364
H 1.240 -1.946 0.489 -0.261 -0.545 -0.093
H 3.024 -0.428 0.173 0.479 -0.010 -0.261
H 0.846 1.707 0.643 -0.104 -1.042 -0.508
H 1.099 1.001 -1.930 -0.302 -0.143 0.723
H -1.117 -0.155 -2.562 0.052 -0.066 -0.452
H -2.635 -0.151 -0.433 0.044 -0.049 -0.071
H -1.508 -1.450 -0.223 0.090 -0.918 0.136
H -0.938 -0.125 1.754 0.102 -0.492 0.771
H -1.442 1.381 0.931 0.529 -1.282 -0.013